Calculated proton affinities of CC(=O)NN1CCOC(C(C)C)C1 (isolated molecules, 298.15 K, ±0.02 eV):

ion formed: atom, proton affinity (eV)
CC(=O)N[NH+]1CCOC(C(C)C)C1: N, 9.690
CC(=[OH+])NN1CCOC(C(C)C)C1: O, 9.590